## Computed electron affinities of radicals (isolated molecules, 298.15 K, ±1.8 kJ/mol)

radical: anion | electron affinity (kJ/mol)
- C#CC1=N[N]C=N1: C#Cc1nc[n-]n1 | 344